Calculated bonds broken and formed (gas phase, 298.15 K, bond dissociation enthalpies in kJ/mol, from a machine-learned potential, ±2 kJ/mol):

C=CC1CC(=O)NC1=O + C -> CC=CC1CC(=O)NC1=O + [H][H]
Broken: C-H in C=CC1CC(=O)NC1=O 463.3, C-H in C 438.0
Formed: C-C in CC=CC1CC(=O)NC1=O 424.0, H-H in [H][H] 435.4
ΔH = 901.3 - 859.4 = 41.9 kJ/mol

CC1CC(=O)NC1=O + Br -> O=C1CC(Br)C(=O)N1 + C
Broken: C-C in CC1CC(=O)NC1=O 354.2, Br-H in Br 364.7
Formed: C-Br in O=C1CC(Br)C(=O)N1 253.8, C-H in C 438.0
ΔH = 718.9 - 691.8 = 27.1 kJ/mol

O=C1CC(Br)C(=O)N1 + [H][H] -> O=C1CCC(=O)N1 + Br
Broken: C-Br in O=C1CC(Br)C(=O)N1 253.8, H-H in [H][H] 435.4
Formed: C-H in O=C1CCC(=O)N1 397.3, Br-H in Br 364.7
ΔH = 689.2 - 762.0 = -72.8 kJ/mol

O=C1CC(CO)C(=O)N1 + ClCl -> O=C1CC(Cl)C(=O)N1 + OCCl
Broken: C-C in O=C1CC(CO)C(=O)N1 346.8, Cl-Cl in ClCl 242.0
Formed: C-Cl in O=C1CC(Cl)C(=O)N1 310.0, C-Cl in OCCl 348.1
ΔH = 588.8 - 658.1 = -69.3 kJ/mol

O=C1CC(Cl)C(=O)N1 + S -> O=C1NC(=O)C(Cl)C1S + [H][H]
Broken: C-H in O=C1CC(Cl)C(=O)N1 400.9, S-H in S 380.5
Formed: C-S in O=C1NC(=O)C(Cl)C1S 283.8, H-H in [H][H] 435.4
ΔH = 781.4 - 719.2 = 62.2 kJ/mol